Bonds broken and formed (calculated, gas phase, 298.15 K, bond dissociation enthalpies in kcal/mol, ±0.5 kcal/mol)

O=CCC#CCC(=O)O + Br -> O=C(O)CC#CBr + CC=O; broken C-C in O=CCC#CCC(=O)O 117.7, Br-H in Br 87.2; formed C-Br in O=C(O)CC#CBr 96.1, C-H in CC=O 95.3; ΔH 204.9 - 191.4 = 13.5 kcal/mol

O=CCC#CCCl + N -> NCC#CCCl + C=O; broken C-C in O=CCC#CCCl 70.7, N-H in N 107.2; formed C-N in NCC#CCCl 73.6, C-H in C=O 88.1; ΔH 177.9 - 161.7 = 16.2 kcal/mol

O=[N+]([O-])C#CCC(F)(F)F + [H][H] -> FC(F)F + CC#C[N+](=O)[O-]; broken C-C in O=[N+]([O-])C#CCC(F)(F)F 85.3, H-H in [H][H] 104.1; formed C-H in FC(F)F 106.6, C-H in CC#C[N+](=O)[O-] 91.9; ΔH 189.4 - 198.5 = -9.1 kcal/mol

O=[N+]([O-])CC#CC1CCC1 + O -> OC#CC1CCC1 + C[N+](=O)[O-]; broken C-C in O=[N+]([O-])CC#CC1CCC1 120.7, O-H in O 118.6; formed C-O in OC#CC1CCC1 120.4, C-H in C[N+](=O)[O-] 101.0; ΔH 239.3 - 221.4 = 17.9 kcal/mol

O=[N+]([O-])CC#CCO + BrBr -> OCC#CBr + O=[N+]([O-])CBr; broken C-C in O=[N+]([O-])CC#CCO 120.5, Br-Br in BrBr 46.0; formed C-Br in OCC#CBr 95.5, C-Br in O=[N+]([O-])CBr 63.4; ΔH 166.5 - 158.9 = 7.6 kcal/mol

O=[N+]([O-])CC#CCc1ccccc1 + C -> CCC#CCc1ccccc1 + O=[NH+][O-]; broken C-N in O=[N+]([O-])CC#CCc1ccccc1 46.7, C-H in C 104.7; formed C-C in CCC#CCc1ccccc1 77.9, N-H in O=[NH+][O-] 70.4; ΔH 151.4 - 148.3 = 3.1 kcal/mol